# Geometry (calculated, gas phase, Å, at the energy minimum)

## NS(=O)(=O)[C@H]1S[C@@H](OCc2ncccn2)[C@H]1C(=O)F, C9H10FN3O4S2

Rotational constants (GHz): 0.717, 0.209, 0.186

29
C9H10FN3O4S2
N 0.106 0.827 -1.613
C -0.401 1.845 -3.703
N -1.398 -1.560 2.816
O -1.615 0.712 1.005
C -0.028 -0.342 -2.234
H -0.959 -2.436 2.572
H -1.771 -1.056 2.019
C 0.179 -1.604 -1.431
S 1.845 -1.569 2.020
O 0.076 -1.453 4.776
F -0.353 2.495 0.809
O 0.089 -1.416 -0.035
H -0.563 2.730 -4.297
C -0.093 1.920 -2.356
C 0.783 0.515 1.379
H 1.924 -0.519 -0.210
H 1.582 0.430 3.453
C 0.977 -0.153 2.762
H 1.145 -2.043 -1.704
H -0.004 2.869 -1.843
H 1.568 1.256 1.252
S -0.449 -0.631 3.738
C -0.493 0.572 -4.250
C 1.159 -0.731 0.533
N -0.312 -0.530 -3.524
O -1.146 0.583 4.011
H -0.596 -2.317 -1.700
C -0.530 1.180 1.053
H -0.723 0.426 -5.297

## NS(=O)(=O)[C@H]1S[C@H]2[C@H](C[C@H]3CCCC[C@H]3C(=O)O)CCC[C@H]2[C@@H]1F, C16H26FNO4S2

Rotational constants (GHz): 0.324, 0.159, 0.129

50
C16H26FNO4S2
H -0.155 1.808 1.637
H 2.851 2.827 -1.561
H -2.856 -2.225 2.400
O -2.536 -1.262 -3.830
C -0.517 0.287 -3.301
H 0.064 -0.272 4.535
C -2.566 -0.630 3.835
C 0.281 1.559 -1.095
H -0.460 -2.195 3.020
C -0.290 0.410 3.756
H -0.818 -1.344 -5.812
C 3.121 0.882 -0.709
C -2.322 -1.277 2.476
F 1.666 0.308 -4.258
S -1.135 -1.366 -3.605
H 0.109 2.571 -0.721
C 0.983 0.324 -3.044
C -0.831 -1.512 2.250
H 3.352 1.628 -2.737
C -1.778 0.668 3.972
O 0.606 -2.616 0.680
S -1.309 1.010 -1.837
H 1.047 -0.515 2.371
H 0.547 -1.900 -4.983
O -0.594 -2.230 -2.600
H -1.940 1.111 4.955
H 0.962 2.424 -2.934
H 2.489 0.444 1.303
H -2.722 -0.639 1.687
C -0.001 -0.213 2.388
H 1.295 -0.562 -2.489
C 0.735 0.668 0.066
C 1.258 1.602 -2.275
H -2.139 1.391 3.235
H 3.122 -0.166 -1.022
C -0.239 0.789 1.242
H -3.632 -0.446 3.974
H 4.141 1.117 -0.405
H -2.257 -1.319 4.627
H 0.754 -0.368 -0.281
O -1.494 -2.147 0.055
H -1.261 0.689 0.866
N -0.461 -1.840 -5.009
H 2.173 2.096 0.797
C -0.489 -2.169 0.933
C 2.162 1.052 0.461
H -0.758 0.863 -4.196
C 2.715 1.786 -1.865
H -1.153 -2.433 -0.811
H 0.281 1.335 3.858